## Binding of pairs of molecules, computed (isolated molecules, best geometry found, against the relaxed molecules far apart, ±0.004 eV)

pair,energy gained on contact (eV),closest contact
CS (methanethiol) with CC(C)C (isobutane),0.080,H···H 2.42 Å
CO[C@@H](O)Cl with Clc1ccccc1 (chlorobenzene),0.243,H···C 2.50 Å
COC[C@@H](F)Cl with c1cnc[nH]1,0.243,O···H 1.93 Å
BrC1CC1 with FC(F)F (fluoroform),0.144,Br···H 2.86 Å
CCC(C)(C)S with COC=O (methyl formate),0.140,H···O 2.34 Å
CC#CCCC with COC (dimethyl ether),0.148,H···O 2.52 Å

20
CS and CC(C)C, energy gained on contact 0.080 eV
C 2.202 1.113 1.525
S 3.152 -0.234 0.778
H 2.832 1.973 1.726
H 1.820 0.728 2.467
H 1.362 1.396 0.896
H 3.525 0.426 -0.322
C -0.913 -0.932 0.827
C -0.657 -0.331 -0.548
C -1.335 1.027 -0.679
C -1.132 -1.276 -1.644
H -1.982 -1.104 0.973
H -0.572 -0.268 1.621
H -0.400 -1.887 0.942
H 0.423 -0.196 -0.661
H -2.417 0.923 -0.570
H -1.140 1.476 -1.653
H -0.992 1.721 0.089
H -0.636 -2.244 -1.573
H -2.208 -1.444 -1.561
H -0.934 -0.865 -2.634

22
CO[C@@H](O)Cl and Clc1ccccc1, energy gained on contact 0.243 eV
C 2.112 -0.299 2.141
O 1.552 -0.290 0.835
C 2.062 0.666 0.006
O 1.614 0.488 -1.257
Cl 1.581 2.347 0.629
H 1.710 -1.176 2.634
H 3.200 -0.367 2.090
H 1.827 0.599 2.686
H 3.150 0.698 0.001
H 0.651 0.410 -1.234
Cl -1.523 -1.064 2.229
C -1.593 -0.608 0.562
C -1.500 -1.589 -0.416
C -1.540 -1.214 -1.754
C -1.670 0.126 -2.106
C -1.759 1.097 -1.112
C -1.720 0.734 0.231
H -1.388 -2.624 -0.129
H -1.461 -1.971 -2.521
H -1.695 0.414 -3.147
H -1.845 2.141 -1.377
H -1.768 1.480 1.010

21
COC[C@@H](F)Cl and c1cnc[nH]1, energy gained on contact 0.243 eV
C 0.543 -2.085 0.398
O 0.307 -0.717 0.716
C 1.096 -0.223 1.774
C 0.406 -0.408 3.107
F 0.272 -1.737 3.389
Cl 1.380 0.353 4.374
H 0.236 -2.740 1.211
H 1.599 -2.245 0.177
H -0.047 -2.303 -0.487
H 2.073 -0.711 1.806
H 1.239 0.844 1.612
H -0.582 0.043 3.128
C -1.272 0.429 -2.649
C -1.455 1.509 -3.468
N -0.943 2.646 -2.887
C -0.458 2.246 -1.734
N -0.631 0.915 -1.537
H -1.534 -0.608 -2.753
H -1.925 1.535 -4.434
H 0.025 2.877 -1.008
H -0.328 0.380 -0.734